**Computed bonds broken and formed (isolated molecules, 298.15 K, bond dissociation enthalpies in kJ/mol, ±2 kJ/mol)**

CC(=O)C1CCCC(O)C1 + C -> CC(C)=O + OC1CCCCC1; broken C-C in CC(=O)C1CCCC(O)C1 343, C-H in C 438; formed C-C in CC(C)=O 352, C-H in OC1CCCCC1 414; ΔH 781 - 766 = 15 kJ/mol

O=Cc1ccc(F)cn1 + OO -> O=C(O)c1ccc(F)cn1 + O; broken C-H in O=Cc1ccc(F)cn1 391, O-O in OO 210; formed C-O in O=C(O)c1ccc(F)cn1 471, H-O in O 496; ΔH 601 - 967 = -366 kJ/mol

C=C(c1ccncc1)C1CC1 + C -> C=C(C)C1CC1 + c1ccncc1; broken C-C in C=C(c1ccncc1)C1CC1 465, C-H in C 438; formed C-C in C=C(C)C1CC1 410, C-H in c1ccncc1 468; ΔH 903 - 878 = 25 kJ/mol